## Deprotonation enthalpies, computed (isolated molecules, 298.15 K, ±2 kJ/mol)

### O=C(O)c1ccccc1Cc1ccccc1

| ion formed | atom | deprotonation enthalpy (kJ/mol) |
| --- | --- | --- |
| O=C([O-])c1ccccc1Cc1ccccc1 | O | 1405.3 |

### CCCOCC(=O)O

| ion formed | atom | deprotonation enthalpy (kJ/mol) |
| --- | --- | --- |
| CCCOCC(=O)[O-] | O | 1423.7 |
| CCCO[CH-]C(=O)O | C | 1539.9 |

### COCCC(CN)N(C)C

| ion formed | atom | deprotonation enthalpy (kJ/mol) |
| --- | --- | --- |
| COCCC(C[NH-])N(C)C | N | 1639.4 |

### COC(=O)C1CC(C(N)=O)CO1

| ion formed | atom | deprotonation enthalpy (kJ/mol) |
| --- | --- | --- |
| COC(=O)C1CC(C([NH-])=O)CO1 | N | 1484.2 |
| COC(=O)[C-]1CC(C(N)=O)CO1 | C | 1531.4 |
| COC(=O)C1C[C-](C(N)=O)CO1 | C | 1539.1 |

### OOCC=Cc1ccccc1

| ion formed | atom | deprotonation enthalpy (kJ/mol) |
| --- | --- | --- |
| [O-]OCC=Cc1ccccc1 | O | 1530.0 |

### COC(=O)CNS(=O)(=O)c1cccc(CO)c1

| ion formed | atom | deprotonation enthalpy (kJ/mol) |
| --- | --- | --- |
| COC(=O)C[N-]S(=O)(=O)c1cccc(CO)c1 | N | 1406.3 |
| COC(=O)[CH-]NS(=O)(=O)c1cccc(CO)c1 | C | 1436.8 |
| COC(=O)CNS(=O)(=O)c1cccc(C[O-])c1 | O | 1482.6 |

### CC(CC=NO)c1c[nH]cn1

| ion formed | atom | deprotonation enthalpy (kJ/mol) |
| --- | --- | --- |
| CC(CC=NO)c1c[n-]cn1 | N | 1441.7 |
| CC(CC=N[O-])c1c[nH]cn1 | O | 1512.3 |

### CN(C)c1cccc(C(=O)O)n1

| ion formed | atom | deprotonation enthalpy (kJ/mol) |
| --- | --- | --- |
| CN(C)c1cccc(C(=O)[O-])n1 | O | 1449.6 |